Proton affinities of c1n[nH]c2c1CCS2, computed (gas phase, 298.15 K, ±0.5 kcal/mol)

ion formed: atom; proton affinity (kcal/mol)
- c1[nH+][nH]c2c1CCS2: N; 220.9
- c1n[nH]c2c1CC[SH+]2: S; 192.5